Bond strengths, computed (isolated molecules, 298.15 K, some bonds left out, ±0.5 kcal/mol)

NC(=O)C=NO

bond: radicals formed | bond dissociation enthalpy (kcal/mol)
- N-H: [NH]C(=O)C=NO + [H] (hydrogen atom) | 115.5
- C-H: NC(=O)[C]=NO + [H] (hydrogen atom) | 108.5
- C-N: [NH2] (amino radical) + O=[C]C=NO | 102.1
- C-C: N[C]=O + [CH]=NO | 94.1
- O-H: NC(=O)C=N[O] + [H] (hydrogen atom) | 83.6
- N-O: [N]=CC(N)=O + [OH] (hydroxyl radical) | 62.8

CC(=O)C1CCCC([N+](=O)[O-])N1

- C-H: CC(=O)C1CC[CH]C([N+](=O)[O-])N1 + [H] (hydrogen atom) | 100.1
- C-H: CC(=O)C1C[CH]CC([N+](=O)[O-])N1 + [H] (hydrogen atom) | 99.9
- N-H: CC(=O)C1CCCC([N+](=O)[O-])[N]1 + [H] (hydrogen atom) | 98.6
- C-H: [CH2]C(=O)C1CCCC([N+](=O)[O-])N1 + [H] (hydrogen atom) | 95.4
- C-C: [CH3] (methyl radical) + O=[C]C1CCCC([N+](=O)[O-])N1 | 84.0
- C-C: C[C]=O (acetyl radical) + O=[N+]([O-])C1CCC[CH]N1 | 76.1
- C-N: CC(=O)C1CCC[CH]N1 + O=[N+][O-] | 57.5

CCNC(=O)OCC(F)(F)F

- C-F: CCNC(=O)OC[C](F)F + [F] (fluorine atom) | 127.2
- N-H: CC[N]C(=O)OCC(F)(F)F + [H] (hydrogen atom) | 108.8
- C-N: CC[NH] + O=[C]OCC(F)(F)F | 104.1
- C-H: [CH2]CNC(=O)OCC(F)(F)F + [H] (hydrogen atom) | 102.6
- C-O: CCN[C]=O + [O]CC(F)(F)F | 99.8
- C-H: CCNC(=O)O[CH]C(F)(F)F + [H] (hydrogen atom) | 99.2
- C-N: [CH2]C (ethyl radical) + [NH]C(=O)OCC(F)(F)F | 97.8
- C-C: [CH2]OC(=O)NCC + F[C](F)F | 96.7
- C-H: C[CH]NC(=O)OCC(F)(F)F + [H] (hydrogen atom) | 94.0
- C-O: CCNC([O])=O + [CH2]C(F)(F)F | 88.3
- C-C: [CH3] (methyl radical) + [CH2]NC(=O)OCC(F)(F)F | 84.8

C=CC(O)C(C)(C)C

- C-H: [CH]=CC(O)C(C)(C)C + [H] (hydrogen atom) | 111.1
- C-H: C=[C]C(O)C(C)(C)C + [H] (hydrogen atom) | 108.5
- O-H: C=CC([O])C(C)(C)C + [H] (hydrogen atom) | 106.3
- C-H: [CH2]C(C)(C)C(O)C=C + [H] (hydrogen atom) | 101.9
- C-C: [CH]=C (vinyl radical) + CC(C)(C)[CH]O | 97.2
- C-C: C=CC(O)[C](C)C + [CH3] (methyl radical) | 87.5
- C-O: C=C[CH]C(C)(C)C + [OH] (hydroxyl radical) | 81.3
- C-H: C=C[C](O)C(C)(C)C + [H] (hydrogen atom) | 79.5
- C-C: C=C[CH]O + C[C](C)C (tert-butyl radical) | 68.1

CC(=O)Nc1cc(Br)cc(C(C)(C)C)n1

- C-H: CC(=O)Nc1[c]c(Br)cc(C(C)(C)C)n1 + [H] (hydrogen atom) | 115.5
- C-H: CC(=O)Nc1cc(Br)[c]c(C(C)(C)C)n1 + [H] (hydrogen atom) | 114.1
- C-N: CC([NH])=O + CC(C)(C)c1cc(Br)c[c]n1 | 110.2
- N-H: CC(=O)[N]c1cc(Br)cc(C(C)(C)C)n1 + [H] (hydrogen atom) | 105.0
- C-H: [CH2]C(C)(C)c1cc(Br)cc(NC(C)=O)n1 + [H] (hydrogen atom) | 102.4
- C-H: [CH2]C(=O)Nc1cc(Br)cc(C(C)(C)C)n1 + [H] (hydrogen atom) | 97.9
- C-C: CC(=O)Nc1cc(Br)c[c]n1 + C[C](C)C (tert-butyl radical) | 97.2
- C-C: [CH3] (methyl radical) + CC(C)(C)c1cc(Br)cc(N[C]=O)n1 | 88.8
- C-N: C[C]=O (acetyl radical) + CC(C)(C)c1cc(Br)cc([NH])n1 | 87.9
- C-Br: CC(=O)Nc1c[c]cc(C(C)(C)C)n1 + [Br] (bromine atom) | 81.5
- C-C: C[C](C)c1cc(Br)cc(NC(C)=O)n1 + [CH3] (methyl radical) | 76.2

CN(C)CC(C)(C)C(Oc1nnon1)OC(F)(F)F

- C-F: CN(C)CC(C)(C)C(O[C](F)F)Oc1nnon1 + [F] (fluorine atom) | 127.2
- C-O: CN(C)CC(C)(C)C([O])OC(F)(F)F + [c]1nnon1 | 103.4
- C-H: [CH2]C(C)(CN(C)C)C(Oc1nnon1)OC(F)(F)F + [H] (hydrogen atom) | 103.1
- C-H: CN(C)CC(C)(C)[C](Oc1nnon1)OC(F)(F)F + [H] (hydrogen atom) | 103.1
- C-O: CN(C)CC(C)(C)[CH]Oc1nnon1 + [O]C(F)(F)F | 100.7
- C-O: CN(C)CC(C)(C)C([O])Oc1nnon1 + F[C](F)F | 98.0
- C-H: CN(C)[CH]C(C)(C)C(Oc1nnon1)OC(F)(F)F + [H] (hydrogen atom) | 93.5
- C-H: [CH2]N(C)CC(C)(C)C(Oc1nnon1)OC(F)(F)F + [H] (hydrogen atom) | 92.8
- C-C: C[C](C)CN(C)C + FC(F)(F)O[CH]Oc1nnon1 | 92.5
- C-C: C[C](CN(C)C)C(Oc1nnon1)OC(F)(F)F + [CH3] (methyl radical) | 86.8
- C-N: C[N]C + [CH2]C(C)(C)C(Oc1nnon1)OC(F)(F)F | 79.9
- C-C: [CH2]N(C)C + C[C](C)C(Oc1nnon1)OC(F)(F)F | 79.0
- C-N: [CH3] (methyl radical) + C[N]CC(C)(C)C(Oc1nnon1)OC(F)(F)F | 76.0

CP(C)(=O)C=CC1CC1

- C-C: [CH]=CP(C)(C)=O + [CH]1CC1 | 111.9
- C-H: CP(C)(=O)C=CC1[CH]C1 + [H] (hydrogen atom) | 109.6
- C-H: CP(C)(=O)[C]=CC1CC1 + [H] (hydrogen atom) | 107.5
- C-H: CP(C)(=O)C=[C]C1CC1 + [H] (hydrogen atom) | 106.5
- C-H: [CH2]P(C)(=O)C=CC1CC1 + [H] (hydrogen atom) | 102.9
- C-P: C[P](C)=O + [CH]=CC1CC1 | 97.9
- C-H: CP(C)(=O)C=C[C]1CC1 + [H] (hydrogen atom) | 96.3
- C-P: [CH3] (methyl radical) + C[P](=O)C=CC1CC1 | 85.0

CC(C)c1cccc(NCN)c1

- C-H: CC(C)c1[c]ccc(NCN)c1 + [H] (hydrogen atom) | 113.0
- C-H: CC(C)c1cc[c]c(NCN)c1 + [H] (hydrogen atom) | 112.3
- C-H: CC(C)c1c[c]cc(NCN)c1 + [H] (hydrogen atom) | 112.1
- C-H: CC(C)c1[c]c(NCN)ccc1 + [H] (hydrogen atom) | 111.1
- C-H: [CH2]C(C)c1cccc(NCN)c1 + [H] (hydrogen atom) | 101.9
- N-H: CC(C)c1cccc(NC[NH])c1 + [H] (hydrogen atom) | 101.5
- C-C: C[CH]C (isopropyl radical) + NCNc1c[c]ccc1 | 100.4
- C-N: CC(C)c1c[c]ccc1 + [NH]CN | 100.1
- C-H: CC(C)c1cccc(N[CH]N)c1 + [H] (hydrogen atom) | 90.5
- N-H: CC(C)c1cccc([N]CN)c1 + [H] (hydrogen atom) | 88.5
- C-H: C[C](C)c1cccc(NCN)c1 + [H] (hydrogen atom) | 86.9
- C-N: [CH2]Nc1cccc(C(C)C)c1 + [NH2] (amino radical) | 80.1
- C-C: [CH3] (methyl radical) + C[CH]c1cccc(NCN)c1 | 77.9
- C-N: CC(C)c1cccc([NH])c1 + [CH2]N | 68.9